## Torsional profiles of C=CCC1CC1 (calculated, isolated molecules, the rest relaxed at each angle, atoms numbered as in the SMILES, hydrogens last, from a machine-learned potential, ±0.4 kJ/mol)

{"c1_c2_c3_c4_angle_degrees": -150, "relative_energy_kj_per_mol": 4}
{"c1_c2_c3_c4_angle_degrees": -120, "relative_energy_kj_per_mol": 0}
{"c1_c2_c3_c4_angle_degrees": -90, "relative_energy_kj_per_mol": 4}
{"c1_c2_c3_c4_angle_degrees": -60, "relative_energy_kj_per_mol": 10}
{"c1_c2_c3_c4_angle_degrees": -30, "relative_energy_kj_per_mol": 5}
{"c1_c2_c3_c4_angle_degrees": 0, "relative_energy_kj_per_mol": 1}
{"c1_c2_c3_c4_angle_degrees": 30, "relative_energy_kj_per_mol": 5}
{"c1_c2_c3_c4_angle_degrees": 60, "relative_energy_kj_per_mol": 10}
{"c1_c2_c3_c4_angle_degrees": 90, "relative_energy_kj_per_mol": 4}
{"c1_c2_c3_c4_angle_degrees": 120, "relative_energy_kj_per_mol": 0}
{"c1_c2_c3_c4_angle_degrees": 150, "relative_energy_kj_per_mol": 4}
{"c1_c2_c3_c4_angle_degrees": 180, "relative_energy_kj_per_mol": 9}